Computed positions (bohr) and forces (hartree/bohr, ±0.00018), distorted molecules. Atoms in the order of the SMILES, hydrogens last

C=C(/C=C\c1ccc(N)cc1)CO

Energy above the relaxed shape: 0.0652 hartree

atom x y z Fx Fy Fz
C1 -3.843 -5.912 -2.596 -0.0295 -0.0269 -0.0035
C2 -2.514 -3.827 -2.160 0.0247 0.0134 0.0208
C3 -3.572 -1.418 -2.883 0.0923 0.0666 0.0650
C4 -2.575 1.030 -2.256 -0.1262 -0.0341 -0.0879
C5 -0.941 1.882 -0.412 0.0397 0.0110 0.0266
C6 1.043 3.427 -1.230 0.0120 0.0313 -0.0286
C7 2.874 4.382 0.327 -0.0270 -0.0433 0.0737
C8 2.866 3.598 2.977 -0.0114 -0.0190 -0.0265
N9 4.706 4.412 4.659 -0.0497 -0.0287 0.0423
C10 0.966 1.854 3.746 -0.0142 0.0292 -0.0154
C11 -1.091 1.225 2.120 0.0842 0.0335 -0.0086
C12 0.092 -4.035 -0.848 0.0127 -0.0293 -0.0275
O13 2.190 -2.903 -2.316 -0.0281 -0.0430 0.0182
H14 -3.032 -7.772 -2.039 -0.0127 0.0146 -0.0081
H15 -5.877 -5.778 -3.351 0.0371 -0.0063 0.0104
H16 -5.030 -1.553 -4.066 -0.0568 0.0030 -0.0486
H17 -3.779 2.677 -3.350 0.0339 -0.0404 0.0254
H18 1.166 4.119 -3.239 -0.0075 -0.0151 0.0208
H19 4.348 5.533 -0.152 0.0320 0.0301 -0.0234
H20 4.843 3.380 6.324 -0.0028 0.0144 -0.0240
H21 6.314 4.946 4.042 0.0445 0.0150 -0.0225
H22 0.796 1.342 5.705 0.0044 -0.0037 0.0054
H23 -2.403 0.010 2.757 -0.0495 -0.0377 0.0203
H24 0.518 -6.131 -0.808 -0.0015 0.0247 0.0005
H25 0.110 -3.385 1.117 -0.0016 0.0041 -0.0067
H26 1.972 -1.180 -2.046 0.0011 0.0366 0.0020

COOCCC(=O)O

Energy above the relaxed shape: 0.2707 hartree

atom x y z Fx Fy Fz
C1 2.604 -2.674 -2.472 -0.3912 0.0444 -0.0601
O2 2.585 -0.048 -2.565 0.0085 0.0378 0.0400
O3 0.059 1.017 -2.441 -0.0293 -0.0125 -0.0050
C4 -0.201 2.738 -0.251 0.0854 -0.0296 -0.0341
C5 0.234 1.168 2.180 -0.0772 0.0617 0.0192
C6 -1.939 -0.761 2.240 -0.0006 0.0510 0.0150
O7 -1.619 -2.968 2.422 -0.0233 -0.0014 -0.0032
O8 -4.548 0.591 2.261 0.3376 0.3934 -0.0330
H9 4.131 -3.146 -2.648 0.3051 -0.0986 -0.0161
H10 1.619 -3.146 -4.553 0.0292 0.0006 0.0379
H11 1.022 -3.930 -1.503 0.0451 0.0389 0.0094
H12 1.459 3.889 -0.679 0.0046 0.0074 0.0188
H13 -1.680 4.034 -0.715 -0.0252 -0.0103 0.0105
H14 2.140 0.206 2.269 -0.0255 0.0211 0.0064
H15 -0.696 2.980 3.813 0.0444 -0.0616 -0.0364
H16 -5.248 -0.611 2.343 -0.2875 -0.4424 0.0306

C=C[C@@H](CC=O)COC(C)=O

Energy above the relaxed shape: 0.1909 hartree

atom x y z Fx Fy Fz
C1 -3.466 0.345 -5.157 -0.1024 -0.0408 0.0134
C2 -1.932 0.171 -3.251 0.1028 -0.0112 -0.0663
C3 -2.077 -0.017 -0.608 -0.1098 -0.1624 -0.0534
C4 -1.281 -2.574 0.367 0.0436 -0.0573 -0.0218
C5 -2.027 -2.999 3.129 0.1101 -0.1031 -0.0696
O6 -3.810 -2.165 3.975 -0.0988 0.0525 0.0667
C7 -0.943 1.851 0.529 -0.0044 0.1617 0.1801
O8 1.575 2.240 0.205 0.0659 -0.0053 -0.0024
C9 3.292 1.435 1.952 -0.1945 -0.0765 0.1313
C10 5.704 1.964 1.371 0.1234 -0.1047 -0.0013
O11 2.404 0.216 4.081 0.0573 0.0650 -0.1181
H12 -2.938 0.110 -7.126 -0.0020 0.0071 0.0061
H13 -5.654 -0.255 -4.466 0.0519 0.0291 -0.0303
H14 0.091 -0.013 -3.832 -0.0085 0.0102 -0.0017
H15 -4.135 -0.054 -0.441 -0.0040 0.0119 0.0249
H16 -1.903 -4.323 -0.966 0.0023 0.0404 0.0355
H17 0.866 -2.943 0.341 -0.0270 0.0148 -0.0028
H18 -0.767 -4.744 3.980 -0.0239 0.0392 -0.0043
H19 -1.916 3.561 -0.019 0.0065 0.0144 -0.0057
H20 -1.474 1.869 2.822 0.0205 -0.0048 -0.0563
H21 6.176 3.773 1.261 0.0165 0.0810 -0.0057
H22 6.055 1.043 -0.541 0.0026 0.0126 0.0222
H23 6.999 0.935 2.935 -0.0280 0.0262 -0.0406

COC(=O)/C=C/[C@@H]1C[C@H]1S

Energy above the relaxed shape: 0.0104 hartree

atom x y z Fx Fy Fz
C1 7.572 -0.927 -1.933 0.0002 -0.0002 0.0004
O2 5.372 -0.744 -0.371 0.0044 -0.0005 -0.0025
C3 3.330 0.209 -1.545 -0.0059 -0.0044 0.0192
O4 3.328 0.859 -3.732 -0.0049 -0.0005 0.0072
C5 1.180 0.282 0.352 -0.0352 0.0497 -0.1211
C6 -1.037 1.305 -0.586 0.0288 -0.0190 0.0295
C7 -3.384 1.456 0.903 -0.0018 0.0010 -0.0015
C8 -3.653 0.192 3.424 0.0001 0.0001 -0.0001
C9 -4.956 -0.930 1.168 -0.0004 0.0000 0.0001
S10 -8.309 -0.782 1.131 -0.0006 0.0000 0.0004
H11 8.134 0.935 -2.593 0.0001 -0.0002 0.0000
H12 7.194 -2.128 -3.555 0.0002 0.0000 0.0000
H13 9.024 -1.746 -0.743 0.0002 0.0001 -0.0003
H14 1.449 -0.353 2.101 0.0104 -0.0244 0.0676
H15 -1.120 1.989 -2.517 0.0046 -0.0017 0.0013
H16 -4.492 3.149 0.626 -0.0006 0.0002 0.0002
H17 -4.828 1.128 4.804 0.0001 0.0001 -0.0001
H18 -2.063 -0.830 4.187 -0.0002 0.0000 0.0001
H19 -4.128 -2.629 0.396 0.0002 -0.0001 0.0000
H20 -8.597 -0.489 -1.363 0.0001 -0.0001 -0.0003

C=CCC(=O)C(=O)C=C

Energy above the relaxed shape: 0.1652 hartree

atom x y z Fx Fy Fz
C1 -6.541 -1.959 0.716 0.0780 0.0416 -0.0660
C2 -4.571 -0.804 -0.677 -0.0908 -0.0111 -0.0477
C3 -2.439 0.697 -0.014 0.0221 -0.0056 0.1317
C4 -0.035 -0.391 -0.963 -0.0062 0.3317 0.3033
O5 0.254 -1.893 -2.185 0.0438 -0.3637 -0.3120
C6 2.519 0.595 0.360 -0.0530 0.1587 0.0946
O7 2.270 2.581 2.006 0.0077 -0.0962 -0.0693
C8 4.939 0.010 -0.542 -0.0408 -0.0955 -0.0774
C9 7.098 0.887 0.138 -0.0060 0.0431 0.0334
H10 -6.466 -1.984 2.679 -0.0018 -0.0037 0.0307
H11 -7.939 -2.858 -0.389 -0.0158 -0.0081 -0.0016
H12 -4.766 -0.518 -2.856 -0.0097 -0.0236 0.0353
H13 -2.293 0.379 2.408 0.0071 0.0075 -0.0614
H14 -2.485 2.723 0.110 -0.0059 0.0095 -0.0152
H15 4.692 -1.527 -2.088 0.0160 0.0221 0.0269
H16 7.013 2.442 1.377 0.0040 0.0150 0.0207
H17 8.824 0.350 -0.452 0.0512 -0.0217 -0.0261

C/C=C\CN

Energy above the relaxed shape: 0.3678 hartree

atom x y z Fx Fy Fz
C1 -1.164 3.385 -0.131 0.0624 0.0396 0.5683
C2 -1.741 1.320 1.707 0.1313 -0.0442 -0.0382
C3 -0.304 -0.943 1.246 -0.1491 -0.0082 0.0196
C4 0.073 -2.024 -1.493 0.0470 -0.0772 0.1429
N5 2.648 -3.209 -0.853 -0.1270 -0.0992 -0.0514
H6 -0.732 3.186 -1.503 0.1785 -0.0868 -0.5340
H7 0.053 5.521 1.125 -0.0214 -0.0677 -0.0384
H8 -2.605 4.081 0.121 -0.2720 0.1541 0.0086
H9 -1.798 1.735 3.679 -0.0186 0.0092 0.0093
H10 -1.401 -2.180 2.758 0.0470 -0.0022 -0.0289
H11 0.107 -0.645 -2.679 0.0057 0.0862 -0.0808
H12 -1.086 -3.621 -2.183 0.0003 0.0129 0.0150
H13 4.028 -2.258 -0.774 0.1158 0.1255 0.0416
H14 3.210 -3.719 -2.556 0.0003 -0.0421 -0.0338